Geometry and vibrations of CC(C)(C)N([SiH3])C(=O)O, C5H13NO2Si, computed (isolated molecules, Å, at the energy minimum):

Frequencies (harmonic, cm-1): 47, 83, 155, 208, 224, 251, 258, 269, 304, 367, 375, 382, 429, 466, 487, 491, 533, 659, 708, 744, 805, 834, 941, 948, 965, 968, 987, 991, 1027, 1042, 1062, 1108, 1208, 1248, 1268, 1297, 1387, 1401, 1406, 1433, 1480, 1493, 1502, 1506, 1520, 1534, 1794, 2278, 2281, 2312, 3040, 3040, 3046, 3110, 3112, 3125, 3128, 3160, 3162, 3815
Zero-point energy: 4.910 eV
Entropy at 298.15 K (vibrations below 60 cm^-1 counted as 60): 422.1 J/(mol K)
Rotational constants (GHz): 1.704, 1.308, 0.894

22
CC(C)(C)N([SiH3])C(=O)O C5H13NO2Si
H -1.0353 2.4364 -0.6175
C 0.9769 -1.4486 0.6193
O 1.8692 -1.0221 1.3139
O 0.8212 -2.7870 0.4095
H -2.1161 -0.8801 -1.6003
H -1.0146 1.1307 -1.8006
N 0.0077 -0.7592 -0.0540
C -1.0983 1.3560 -0.7383
H 1.5217 -3.2174 0.9105
C -0.1574 1.1333 1.5324
H -2.0778 1.0353 -0.3875
H -0.1763 2.2205 1.6094
H -1.1082 0.7489 1.9029
C 0.0341 0.7344 0.0696
C 1.3535 1.2739 -0.4820
H 1.4624 0.9948 -1.5303
H 1.3506 2.3621 -0.4174
H -0.4516 -2.5402 -1.9881
Si -1.1433 -1.7632 -0.9496
H -1.8673 -2.6574 -0.0345
H 0.6463 0.7545 2.1557
H 2.2027 0.8947 0.0770